Calculated bond strengths (isolated molecules, 298.15 K, ±2 kJ/mol)

C#Cc1csc(SC)n1:

bond,radicals formed,bond dissociation enthalpy (kJ/mol)
C-S,C#Cc1csc([S])n1 + [CH3] (methyl radical),288
C-S,C#Cc1cs[c]n1 + C[S],366
C-H,C#Cc1csc(S[CH2])n1 + [H] (hydrogen atom),400
C-H,C#Cc1[c]sc(SC)n1 + [H] (hydrogen atom),499
C-H,[C]#Cc1csc(SC)n1 + [H] (hydrogen atom),541
C-C,[C]#C + CSc1n[c]cs1,587

C#Cc1csc([N+](=O)[O-])n1:

bond,radicals formed,bond dissociation enthalpy (kJ/mol)
C-N,C#Cc1cs[c]n1 + O=[N+][O-],271
C-H,C#Cc1[c]sc([N+](=O)[O-])n1 + [H] (hydrogen atom),499
C-H,[C]#Cc1csc([N+](=O)[O-])n1 + [H] (hydrogen atom),555
C-C,[C]#C + O=[N+]([O-])c1n[c]cs1,587

C#Cc1nc(Br)cs1:

bond,radicals formed,bond dissociation enthalpy (kJ/mol)
C-Br,C#Cc1n[c]cs1 + [Br] (bromine atom),342
C-H,C#Cc1nc(Br)[c]s1 + [H] (hydrogen atom),501
C-H,[C]#Cc1nc(Br)cs1 + [H] (hydrogen atom),549
C-C,[C]#C + Brc1cs[c]n1,575

C#Cc1nc(C#N)cs1:

bond,radicals formed,bond dissociation enthalpy (kJ/mol)
C-H,C#Cc1nc(C#N)[c]s1 + [H] (hydrogen atom),501
C-C,C#Cc1n[c]cs1 + [C]#N,553
C-H,[C]#Cc1nc(C#N)cs1 + [H] (hydrogen atom),555
C-C,[C]#C + N#Cc1cs[c]n1,574